Tautomers (calculated, gas phase, 298.15 K, from a machine-learned potential, ±1.9 kJ/mol):

tautomer A: tautomer B; ΔH (A to B) (kJ/mol); ΔG (A to B) (kJ/mol); B at equilibrium (%)
- CCC1=CC=CNC1=Cc1ccccc1: CCc1cccnc1Cc1ccccc1; -74; -73; >99
- CP(C)C1=C(O)NC1c1ccc(C#N)cc1: CP(C)C1C(=O)NC1c1ccc(C#N)cc1; -110; -109; >99
- CP(C)C1C(O)=NC1c1ccc(C#N)cc1: CP(C)C1C(=O)NC1c1ccc(C#N)cc1; -65; -65; >99
- N=C(O)C=CCC(O)=CBr: NC(=O)CC=CC(=O)CBr; -88; -87; >99
- N=C(O)C=CC=C(O)CBr: NC(=O)CC=CC(=O)CBr; -64; -63; >99
- NC(=O)C=CC=C(O)CBr: NC(=O)CC=CC(=O)CBr; -20; -16; >99
- N=C(O)CC=CC(=O)CBr: NC(=O)CC=CC(=O)CBr; -54; -51; >99
- C=C(O)N(C)CCC#N: CC(=O)N(C)CCC#N; -104; -107; >99